Deprotonation enthalpy by substituent, calculated (isolated molecules, 298.15 K, ±0.5 kcal/mol):

substituent: molecule; product; deprotonation enthalpy (kcal/mol)
chloro: CC(C)(C)CC(O)CCl; CC(C)(C)CC([O-])CCl; 361.5
aminomethyl: CC(C)(C)CC(O)CCN; CC(C)(C)CC([O-])CCN; 368.1
ethyl: CCCC(O)CC(C)(C)C; CCCC([O-])CC(C)(C)C; 368.7
formyl: CC(C)(C)CC(O)CC=O; CC(C)(C)CC([O-])CC=O; 362.1
H: CC(O)CC(C)(C)C; CC([O-])CC(C)(C)C; 370.9
amino: CC(C)(C)CC(O)CN; CC(C)(C)CC([O-])CN; 369.4
dimethoxyphosphoryl: COP(=O)(CC(O)CC(C)(C)C)OC; COP(=O)(CC([O-])CC(C)(C)C)OC; 366.9
methylsulfonyloxy: CC(C)(C)CC(O)COS(C)(=O)=O; CC(C)(C)CC([O-])COS(C)(=O)=O; 351.6
isopropyl: CC(C)CC(O)CC(C)(C)C; CC(C)CC([O-])CC(C)(C)C; 367.7
nitro: CC(C)(C)CC(O)C[N+](=O)[O-]; CC(C)(C)CC([O-])C[N+](=O)[O-]; 355.5
bromo: CC(C)(C)CC(O)CBr; CC(C)(C)CC([O-])CBr; 359.5
acetyl: CC(=O)CC(O)CC(C)(C)C; CC(=O)CC([O-])CC(C)(C)C; 362.4
dimethoxyphosphoryloxy: COP(=O)(OC)OCC(O)CC(C)(C)C; COP(=O)(OC)OCC([O-])CC(C)(C)C; 360.0
phenyl: CC(C)(C)CC(O)Cc1ccccc1; CC(C)(C)CC([O-])Cc1ccccc1; 365.6
hydroxy: CC(C)(C)CC(O)CO; CC(C)(C)CC([O-])CO; 359.0
cyano: CC(C)(C)CC(O)CC#N; CC(C)(C)CC([O-])CC#N; 356.7
methoxy: COCC(O)CC(C)(C)C; COCC([O-])CC(C)(C)C; 369.1
methyl: CCC(O)CC(C)(C)C; CCC([O-])CC(C)(C)C; 369.2
azidocarbonyl: CC(C)(C)CC(O)CC(=O)N=[N+]=[N-]; CC(C)(C)CC([O-])CC(=O)N=[N+]=[N-]; 361.1
vinyl: C=CCC(O)CC(C)(C)C; C=CCC([O-])CC(C)(C)C; 367.9